Bonds broken and formed (calculated, isolated molecules, 298.15 K, bond dissociation enthalpies in kcal/mol, ±0.5 kcal/mol)

CC(=O)C(O)CC#N + OO → CC(=O)C(O)(O)CC#N + O
Broken: C-H in CC(=O)C(O)CC#N 82.0, O-O in OO 50.1
Formed: C-O in CC(=O)C(O)(O)CC#N 85.3, H-O in O 118.6
ΔH = 132.1 - 203.9 = -71.8 kcal/mol

CSC(C)C(=O)O + ClCl → O=C(O)Cl + CSC(C)Cl
Broken: C-C in CSC(C)C(=O)O 84.4, Cl-Cl in ClCl 57.8
Formed: C-Cl in O=C(O)Cl 84.1, C-Cl in CSC(C)Cl 78.1
ΔH = 142.2 - 162.2 = -20.0 kcal/mol

CCC=CC(=O)CC + N → CCC=CC(=O)CN + C
Broken: C-C in CCC=CC(=O)CC 84.3, N-H in N 107.2
Formed: C-N in CCC=CC(=O)CN 80.6, C-H in C 104.7
ΔH = 191.5 - 185.3 = 6.2 kcal/mol

CC(=O)NCC#CC[N+](=O)[O-] + [H][H] → C#CC[N+](=O)[O-] + CNC(C)=O
Broken: C-C in CC(=O)NCC#CC[N+](=O)[O-] 118.5, H-H in [H][H] 104.1
Formed: C-H in C#CC[N+](=O)[O-] 134.4, C-H in CNC(C)=O 93.7
ΔH = 222.6 - 228.1 = -5.5 kcal/mol

COC(=O)N1CCC(Cc2ccccc2)C1 + [H][H] → C + O=C(O)N1CCC(Cc2ccccc2)C1
Broken: C-O in COC(=O)N1CCC(Cc2ccccc2)C1 86.0, H-H in [H][H] 104.1
Formed: C-H in C 104.7, O-H in O=C(O)N1CCC(Cc2ccccc2)C1 108.9
ΔH = 190.1 - 213.6 = -23.5 kcal/mol

CCNC(=O)C(N)Cl + CCl → C + NC(Cl)C(=O)NCCCl
Broken: H-C in CCNC(=O)C(N)Cl 102.0, C-Cl in CCl 83.6
Formed: H-C in C 104.7, C-Cl in NC(Cl)C(=O)NCCCl 86.0
ΔH = 185.6 - 190.7 = -5.1 kcal/mol

O=C(NCCO)OCCO + [H][H] → CO + COC(=O)NCCO
Broken: C-C in O=C(NCCO)OCCO 87.5, H-H in [H][H] 104.1
Formed: C-H in CO 96.0, C-H in COC(=O)NCCO 99.6
ΔH = 191.6 - 195.6 = -4.0 kcal/mol

CSC(O)C(=O)OCC=O + O → CSC(O)O + O=CCOC=O
Broken: C-C in CSC(O)C(=O)OCC=O 87.8, O-H in O 118.6
Formed: C-O in CSC(O)O 94.4, C-H in O=CCOC=O 100.5
ΔH = 206.4 - 194.9 = 11.5 kcal/mol